Conformers, calculated (gas phase, atoms numbered as in the SMILES, hydrogens last, ±0.4 kJ/mol):

CS[C@H]1C[C@H]([C@H](O)[C@H]2CCCNC[C@@H]2S(N)(=O)=O)[C@H](F)C1:

conformer: shape | ΔE (kJ/mol)
1: C1-S2-C3-C4 70°; C4-C5-C6-O7 -160°; C5-C6-O7-H30 73°; C5-C6-C8-C9 76°; C13-C14-S15-N16 62°; hydrogen bond N12-H···O18 2.20 Å | 0.00
2: C1-S2-C3-C4 71°; C4-C5-C6-O7 -172°; C5-C6-O7-H30 -154°; C5-C6-C8-C9 -70°; C13-C14-S15-N16 61°; hydrogen bond O7-H···O17 2.02 Å; hydrogen bond N12-H···O18 2.18 Å | 9.94
3: C1-S2-C3-C4 180°; C4-C5-C6-O7 -179°; C5-C6-O7-H30 151°; C5-C6-C8-C9 58°; C13-C14-S15-N16 49°; hydrogen bond O7-H···O18 1.99 Å | 12.21
4: C1-S2-C3-C4 68°; C4-C5-C6-O7 49°; C5-C6-O7-H30 -77°; C5-C6-C8-C9 -84°; C13-C14-S15-N16 -76°; hydrogen bond O7-H···O17 1.85 Å; hydrogen bond N16-H···N12 2.27 Å | 14.34
5: C1-S2-C3-C4 72°; C4-C5-C6-O7 179°; C5-C6-O7-H30 146°; C5-C6-C8-C9 53°; C13-C14-S15-N16 154° | 15.23

CS[C@H]1C[C@H]([C@H](O)[C@@H]2CCCNC[C@H]2S(N)(=O)=O)[C@H](F)C1:

1: C1-S2-C3-C4 64°; C4-C5-C6-O7 -169°; C5-C6-O7-H30 72°; C5-C6-C8-C9 -163°; C13-C14-S15-N16 -33° | 0.00
2: C1-S2-C3-C4 72°; C4-C5-C6-O7 -46°; C5-C6-O7-H30 -157°; C5-C6-C8-C9 -140°; C13-C14-S15-N16 -59°; hydrogen bond O7-H···N12 1.84 Å | 0.01
3: C1-S2-C3-C4 174°; C4-C5-C6-O7 -167°; C5-C6-O7-H30 69°; C5-C6-C8-C9 -152°; C13-C14-S15-N16 68° | 2.52
4: C1-S2-C3-C4 -65°; C4-C5-C6-O7 -51°; C5-C6-O7-H30 -70°; C5-C6-C8-C9 -53°; C13-C14-S15-N16 70° | 10.22
5: C1-S2-C3-C4 -180°; C4-C5-C6-O7 -172°; C5-C6-O7-H30 -62°; C5-C6-C8-C9 -99°; C13-C14-S15-N16 -63°; hydrogen bond O7-H···O18 1.93 Å | 12.89

CS[C@H]1C[C@@H]([C@H](O)[C@H]2CCCNC[C@H]2S(N)(=O)=O)[C@H](F)C1:

1: C1-S2-C3-C4 61°; C4-C5-C6-O7 -48°; C5-C6-O7-H30 -177°; C5-C6-C8-C9 87°; C13-C14-S15-N16 -172°; hydrogen bond O7-H···N12 1.91 Å | 0.00
2: C1-S2-C3-C4 65°; C4-C5-C6-O7 -53°; C5-C6-O7-H30 -166°; C5-C6-C8-C9 76°; C13-C14-S15-N16 -62°; hydrogen bond O7-H···N12 1.84 Å | 5.91
3: C1-S2-C3-C4 176°; C4-C5-C6-O7 -61°; C5-C6-O7-H30 176°; C5-C6-C8-C9 73°; C13-C14-S15-N16 64°; hydrogen bond O7-H···O17 1.84 Å; hydrogen bond N16-H···N12 2.16 Å | 9.73
4: C1-S2-C3-C4 171°; C4-C5-C6-O7 52°; C5-C6-O7-H30 152°; C5-C6-C8-C9 81°; C13-C14-S15-N16 -59°; hydrogen bond O7-H···O17 1.99 Å | 15.77
5: C1-S2-C3-C4 60°; C4-C5-C6-O7 59°; C5-C6-O7-H30 -178°; C5-C6-C8-C9 89°; C13-C14-S15-N16 -59°; hydrogen bond O7-H···N12 1.90 Å | 17.07

CO[C@H]1S[C@H]2CS[C@@H](C#N)[C@H](C)C[C@@]23[C@H]1C[C@]3(Br)NN:

1: C1-O2-C3-S4 69°; C16-C17-N19-N20 64°; C17-N19-N20-H39 39° | 0.00
2: C1-O2-C3-S4 69°; C16-C17-N19-N20 59°; C17-N19-N20-H39 -161° | 1.98
3: C1-O2-C3-S4 163°; C16-C17-N19-N20 65°; C17-N19-N20-H39 39° | 12.82
4: C1-O2-C3-S4 68°; C16-C17-N19-N20 62°; C17-N19-N20-H39 38° | 17.90

CO[C@H]1S[C@H]2CS[C@@H](C#N)[C@@H](C)C[C@@]23[C@@H]1C[C@]3(Br)NN:

1: C1-O2-C3-S4 70°; C16-C17-N19-N20 69°; C17-N19-N20-H39 -82° | 0.00
2: C1-O2-C3-S4 70°; C16-C17-N19-N20 63°; C17-N19-N20-H39 78° | 2.40
3: C1-O2-C3-S4 70°; C16-C17-N19-N20 68°; C17-N19-N20-H39 -82° | 10.93
4: C1-O2-C3-S4 162°; C16-C17-N19-N20 63°; C17-N19-N20-H39 -164° | 15.22
5: C1-O2-C3-S4 -65°; C16-C17-N19-N20 64°; C17-N19-N20-H39 79° | 17.97

CO[C@H]1S[C@H]2CS[C@@H](C#N)[C@@H](C)C[C@@]23[C@@H]1C[C@@]3(Br)NN:

1: C1-O2-C3-S4 68°; C16-C17-N19-N20 -65°; C17-N19-N20-H39 -39° | 0.00
2: C1-O2-C3-S4 68°; C16-C17-N19-N20 178°; C17-N19-N20-H39 75° | 6.86
3: C1-O2-C3-S4 -65°; C16-C17-N19-N20 -65°; C17-N19-N20-H39 -40° | 9.87
4: C1-O2-C3-S4 159°; C16-C17-N19-N20 -59°; C17-N19-N20-H39 160° | 15.78
5: C1-O2-C3-S4 160°; C16-C17-N19-N20 178°; C17-N19-N20-H39 -167° | 19.78